Calculated bonds broken and formed (isolated molecules, 298.15 K, bond dissociation enthalpies in kJ/mol, machine-learned potential, ±2 kJ/mol):

COC(O)(CCF)OC + Br (hydrogen bromide) -> CBr (bromomethane) + COC(O)(O)CCF: ΔH -33 kJ/mol
  broken: C-O in COC(O)(CCF)OC 364, Br-H in Br (hydrogen bromide) 365
  formed: C-Br in CBr (bromomethane) 294, O-H in COC(O)(O)CCF 468

O=C(O)c1ccc2cccc(O)c2c1 + N (ammonia) -> NC(=O)O + Oc1cccc2ccccc12 (1-hydroxynaphthalene): ΔH -9 kJ/mol
  broken: C-C in O=C(O)c1ccc2cccc(O)c2c1 449, N-H in N (ammonia) 449
  formed: C-N in NC(=O)O 435, C-H in Oc1cccc2ccccc12 (1-hydroxynaphthalene) 472

CC(=O)CN=CCCN + S (hydrogen sulfide) -> CC(=O)CS + N=CCCN: ΔH 8 kJ/mol
  broken: C-N in CC(=O)CN=CCCN 289, S-H in S (hydrogen sulfide) 380
  formed: C-S in CC(=O)CS 286, N-H in N=CCCN 375

COc1cncc(Cl)c1 + C (methane) -> CC (ethane) + Oc1cncc(Cl)c1: ΔH -32 kJ/mol
  broken: C-O in COc1cncc(Cl)c1 279, C-H in C (methane) 438
  formed: C-C in CC (ethane) 377, O-H in Oc1cncc(Cl)c1 372

O=C(O)CNC(=O)c1cccc(C2CC2)c1 + N (ammonia) -> NO (hydroxylamine) + O=CCNC(=O)c1cccc(C2CC2)c1: ΔH 262 kJ/mol
  broken: O-C in O=C(O)CNC(=O)c1cccc(C2CC2)c1 463, N-H in N (ammonia) 449
  formed: O-N in NO (hydroxylamine) 266, C-H in O=CCNC(=O)c1cccc(C2CC2)c1 384